## Molecules in contact (calculated, isolated molecules, best geometry found, against the relaxed molecules far apart, ±0.4 kJ/mol)

pair: binding energy (kJ/mol); closest contact
- acetonitrile, CC#N with aniline, Nc1ccccc1: 23.9; H···N 2.80 Å
- dimethyl disulfide, CSSC with nitrogen, N#N: 5.4; H···N 2.82 Å
- fluoroform, FC(F)F with glyoxal, O=CC=O: 13.2; H···O 2.44 Å
- C[C@@](O)(F)C#N with tetrahydrofuran, C1CCOC1: 25.1; H···O 2.30 Å
- c1cnc[nH]1 with hydroxylamine, NO: 38.6; N···H 1.88 Å
- C[SiH2]C with bromomethane, CBr: 11.1; H···H 2.38 Å